# Vibrations, calculated (isolated molecules, harmonic)

## c1ccc2c(c1)[C@H](NCC1CCCCCCC1)[C@H]1CCCC[C@H]21, C22H33N

Frequencies (harmonic, cm-1): 11, 29, 39, 70, 83, 91, 118, 136, 156, 187, 206, 217, 231, 253, 272, 276, 302, 314, 335, 349, 365, 385, 419, 432, 451, 462, 476, 500, 507, 518, 532, 579, 595, 643, 657, 729, 740, 756, 759, 778, 802, 807, 825, 828, 836, 840, 856, 883, 888, 900, 927, 934, 958, 960, 963, 973, 973, 999, 999, 1014, 1033, 1037, 1061, 1068, 1076, 1085, 1104, 1110, 1124, 1127, 1131, 1136, 1147, 1152, 1160, 1163, 1169, 1171, 1199, 1207, 1223, 1232, 1238, 1247, 1259, 1264, 1265, 1286, 1290, 1300, 1305, 1312, 1317, 1325, 1329, 1337, 1346, 1350, 1363, 1370, 1374, 1377, 1382, 1390, 1393, 1398, 1400, 1404, 1405, 1408, 1412, 1418, 1482, 1485, 1487, 1489, 1491, 1491, 1494, 1495, 1496, 1504, 1507, 1509, 1510, 1519, 1535, 1630, 1658, 2942, 2953, 2986, 2999, 3001, 3011, 3012, 3015, 3017, 3021, 3022, 3023, 3025, 3028, 3035, 3041, 3050, 3051, 3053, 3057, 3066, 3067, 3070, 3075, 3075, 3077, 3080, 3095, 3171, 3178, 3189, 3200, 3531
Zero-point energy: 13.967 eV
Entropy at 298.15 K (vibrations below 60 cm^-1 counted as 60): 613.7 J/(mol K)
Rotational constants (GHz): 0.415, 0.130, 0.110

## c1ccc2c(c1)[C@H]1CCCC[C@@H]1[C@@H]2NCC1CCCCCCC1, C22H33N

Frequencies (harmonic, cm-1): 16, 31, 38, 73, 89, 102, 118, 134, 170, 177, 206, 208, 228, 264, 280, 290, 298, 319, 346, 354, 358, 363, 384, 427, 440, 459, 466, 481, 502, 517, 560, 615, 642, 657, 699, 714, 745, 765, 780, 797, 798, 805, 819, 829, 842, 850, 867, 879, 886, 892, 913, 946, 958, 961, 966, 969, 973, 980, 998, 1016, 1033, 1041, 1050, 1066, 1071, 1075, 1099, 1112, 1120, 1124, 1133, 1141, 1148, 1152, 1158, 1159, 1164, 1171, 1200, 1206, 1223, 1235, 1242, 1250, 1256, 1260, 1272, 1284, 1292, 1302, 1314, 1319, 1325, 1326, 1331, 1333, 1346, 1350, 1354, 1371, 1374, 1378, 1383, 1386, 1390, 1394, 1395, 1402, 1403, 1406, 1414, 1416, 1484, 1486, 1489, 1490, 1492, 1495, 1496, 1496, 1499, 1501, 1506, 1512, 1515, 1518, 1528, 1629, 1657, 2933, 2960, 2981, 2991, 2993, 3012, 3013, 3016, 3017, 3019, 3022, 3023, 3024, 3032, 3039, 3046, 3051, 3053, 3058, 3067, 3069, 3070, 3074, 3076, 3078, 3080, 3080, 3096, 3168, 3174, 3188, 3202, 3522
Zero-point energy: 13.975 eV
Entropy at 298.15 K (vibrations below 60 cm^-1 counted as 60): 610.5 J/(mol K)
Rotational constants (GHz): 0.353, 0.155, 0.128

## Nc1nc(NCC[C@H]2CCC[C@H]3OCNC[C@@H]23)n[nH]1, C12H22N6O

Frequencies (harmonic, cm-1): 14, 31, 42, 76, 102, 113, 130, 160, 197, 212, 223, 237, 246, 290, 318, 325, 333, 366, 380, 406, 440, 446, 495, 519, 536, 550, 578, 647, 661, 669, 707, 744, 763, 779, 790, 821, 840, 869, 886, 911, 918, 948, 975, 1000, 1015, 1018, 1025, 1054, 1076, 1078, 1090, 1104, 1115, 1122, 1124, 1135, 1155, 1162, 1184, 1195, 1201, 1224, 1251, 1260, 1282, 1294, 1313, 1324, 1330, 1331, 1345, 1352, 1360, 1376, 1381, 1389, 1394, 1405, 1411, 1417, 1426, 1434, 1476, 1490, 1491, 1499, 1502, 1506, 1517, 1528, 1530, 1536, 1611, 1643, 1672, 2989, 2996, 3003, 3015, 3020, 3024, 3025, 3031, 3033, 3043, 3065, 3072, 3081, 3087, 3092, 3099, 3126, 3546, 3567, 3581, 3669, 3696
Zero-point energy: 9.838 eV
Entropy at 298.15 K (vibrations below 60 cm^-1 counted as 60): 562.1 J/(mol K)
Rotational constants (GHz): 0.751, 0.147, 0.137